A distorted molecule: computed positions (Å), displacements from the relaxed shape (Å), forces (eV/Å, ±0.009) and work on the way back, half of force times distance (eV); atoms in the order of the SMILES, hydrogens last

COc1cccc(OP(=O)(O)O)c1

atom  x (Å)   y (Å)   z (Å)   dx (Å)  dy (Å)  dz (Å)  Fx (eV/Å)  Fy (eV/Å)  Fz (eV/Å)  work (eV)
C1    -1.010  1.135   -3.223  0.000   0.000   0.000   0.114      -0.920     1.311      0.000
O2    -1.190  -0.242  -2.668  0.033   -0.037  0.155   -2.177     3.868      -11.387    0.990
C3    -0.944  -0.513  -1.532  0.000   0.000   0.000   1.911      -1.582     8.380      0.000
C4    -1.159  -1.843  -1.160  0.000   0.000   0.000   0.063      -0.589     0.784      0.000
C5    -0.903  -2.242  0.138   0.000   0.000   0.000   -0.025     0.003      -0.102     0.000
C6    -0.432  -1.341  1.095   0.000   0.000   0.000   0.033      0.000      0.106      0.000
C7    -0.224  -0.036  0.695   0.000   0.000   0.000   -0.021     -0.005     -0.052     0.000
O8    0.208   0.939   1.595   0.000   0.000   0.000   0.051      0.029      0.057      0.000
P9    1.498   0.723   2.473   0.000   0.000   0.000   -0.107     -0.076     -0.013     0.000
O10   1.502   -0.361  3.445   0.000   0.000   0.000   0.031      0.035      -0.001     0.000
O11   1.647   2.166   3.086   0.000   0.000   0.000   0.020      0.040      0.019      0.000
O12   2.634   0.637   1.380   0.000   0.000   0.000   0.034      0.005      -0.010     0.000
C13   -0.469  0.404   -0.601  0.000   0.000   0.000   0.220      0.021      0.801      0.000
H14   0.038   1.417   -3.112  0.000   0.000   0.000   -0.074     -0.069     0.014      0.000
H15   -1.289  1.182   -4.270  0.000   0.000   0.000   -0.121     -0.663     0.132      0.000
H16   -1.635  1.821   -2.648  0.000   0.000   0.000   0.045      -0.103     -0.029     0.000
H17   -1.529  -2.535  -1.902  0.000   0.000   0.000   0.006      0.032      -0.016     0.000
H18   -1.075  -3.271  0.421   0.000   0.000   0.000   0.003      -0.004     0.012      0.000
H19   -0.230  -1.638  2.111   0.000   0.000   0.000   0.001      -0.004     0.013      0.000
H20   1.582   2.133   4.044   0.000   0.000   0.000   -0.003     -0.008     -0.008     0.000
H21   3.298   -0.011  1.628   0.000   0.000   0.000   -0.003     -0.001     0.001      0.000
H22   -0.283  1.438   -0.840  0.000   0.000   0.000   -0.003     -0.008     -0.010     0.000

Sum of the work: 0.990 eV. Energy above the relaxed shape: 0.861 eV